Computed bond strengths (isolated molecules, 298.15 K, some bonds left out, ±0.5 kcal/mol)

**C=Cc1cc(OC)on1**

bond,radicals formed,bond dissociation enthalpy (kcal/mol)
C-O,C=Cc1cc([O])on1 + [CH3],55.9
C-H,[CH2]Oc1cc(C=C)no1 + [H],99.7
C-H,C=[C]c1cc(OC)on1 + [H],108.3
C-O,C=Cc1c[c]on1 + C[O],109.3
C-H,[CH]=Cc1cc(OC)on1 + [H],111.6
C-C,[CH]=C + COc1c[c]no1,121.0
C-H,C=Cc1[c]c(OC)on1 + [H],121.5

**CC(=O)c1cc(N)on1**

bond,radicals formed,bond dissociation enthalpy (kcal/mol)
N-H,CC(=O)c1cc([NH])on1 + [H],88.3
C-C,[CH3] + Nc1cc([C]=O)no1,88.8
C-H,[CH2]C(=O)c1cc(N)on1 + [H],95.7
C-C,C[C]=O + Nc1c[c]no1,101.3
C-N,CC(=O)c1c[c]on1 + [NH2],113.5
C-H,CC(=O)c1[c]c(N)on1 + [H],123.3

**CC(C)c1cc(N)no1**

bond,radicals formed,bond dissociation enthalpy (kcal/mol)
C-C,[CH3] + C[CH]c1cc(N)no1,76.1
C-H,C[C](C)c1cc(N)no1 + [H],84.5
N-H,CC(C)c1cc([NH])no1 + [H],93.5
C-H,[CH2]C(C)c1cc(N)no1 + [H],102.2
C-C,C[CH]C + Nc1c[c]on1,109.3
C-N,CC(C)c1c[c]no1 + [NH2],109.5
C-H,CC(C)c1[c]c(N)no1 + [H],121.0

**CC(C)c1cc(O)on1**

bond,radicals formed,bond dissociation enthalpy (kcal/mol)
O-H,CC(C)c1cc([O])on1 + [H],77.9
C-C,[CH3] + C[CH]c1cc(O)on1,79.7
C-H,C[C](C)c1cc(O)on1 + [H],88.0
C-H,[CH2]C(C)c1cc(O)on1 + [H],102.2
C-C,C[CH]C + Oc1c[c]no1,107.1
C-O,CC(C)c1c[c]on1 + [OH],118.4
C-H,CC(C)c1[c]c(O)on1 + [H],122.2

**CC(C)c1cc(S)no1**

bond,radicals formed,bond dissociation enthalpy (kcal/mol)
C-C,[CH3] + C[CH]c1cc(S)no1,76.2
S-H,CC(C)c1cc([S])no1 + [H],83.8
C-H,C[C](C)c1cc(S)no1 + [H],84.5
C-S,CC(C)c1c[c]no1 + [SH],91.8
C-H,[CH2]C(C)c1cc(S)no1 + [H],102.1
C-C,C[CH]C + Sc1c[c]on1,110.1
C-H,CC(C)c1[c]c(S)no1 + [H],121.7

**CC(C)c1cc(S)on1**

bond,radicals formed,bond dissociation enthalpy (kcal/mol)
S-H,CC(C)c1cc([S])on1 + [H],78.2
C-C,[CH3] + C[CH]c1cc(S)on1,80.0
C-H,C[C](C)c1cc(S)on1 + [H],87.8
C-S,CC(C)c1c[c]on1 + [SH],92.7
C-H,[CH2]C(C)c1cc(S)on1 + [H],102.1
C-H,CC(C)c1[c]c(S)on1 + [H],121.3